Effects of one substituent, calculated (isolated molecules, 298.15 K, ±0.02 eV)

Bond dissociation enthalpy:

{"substituent": "acetamido", "molecule": "C=CCNC(=O)CNC(C)=O", "product": "[CH2]C=C + CC(=O)NCC([NH])=O", "bond_dissociation_enthalpy_ev": 3.596}
{"substituent": "phenoxy", "molecule": "C=CCNC(=O)COc1ccccc1", "product": "[CH2]C=C + [NH]C(=O)COc1ccccc1", "bond_dissociation_enthalpy_ev": 3.713}
{"substituent": "ethynyl", "molecule": "C#CCC(=O)NCC=C", "product": "C#CCC([NH])=O + [CH2]C=C", "bond_dissociation_enthalpy_ev": 3.632}
{"substituent": "tert-butyl", "molecule": "C=CCNC(=O)CC(C)(C)C", "product": "[CH2]C=C + CC(C)(C)CC([NH])=O", "bond_dissociation_enthalpy_ev": 3.516}
{"substituent": "fluoro", "molecule": "C=CCNC(=O)CF", "product": "[CH2]C=C + [NH]C(=O)CF", "bond_dissociation_enthalpy_ev": 3.698}
{"substituent": "methylsulfonyloxy", "molecule": "C=CCNC(=O)COS(C)(=O)=O", "product": "[CH2]C=C + CS(=O)(=O)OCC([NH])=O", "bond_dissociation_enthalpy_ev": 3.614}
{"substituent": "methyl", "molecule": "C=CCNC(=O)CC", "product": "[CH2]C=C + CCC([NH])=O", "bond_dissociation_enthalpy_ev": 3.481}
{"substituent": "chloro", "molecule": "C=CCNC(=O)CCl", "product": "[CH2]C=C + [NH]C(=O)CCl", "bond_dissociation_enthalpy_ev": 3.649}

Deprotonation enthalpy:

{"substituent": "acetyl", "molecule": "CC(=O)CNC(=O)C(N)c1ccccc1", "product": "CC(=O)C[N-]C(=O)C(N)c1ccccc1", "deprotonation_enthalpy_ev": 14.966}
{"substituent": "vinyl", "molecule": "C=CCNC(=O)C(N)c1ccccc1", "product": "C=CC[N-]C(=O)C(N)c1ccccc1", "deprotonation_enthalpy_ev": 15.282}
{"substituent": "isopropyl", "molecule": "CC(C)CNC(=O)C(N)c1ccccc1", "product": "CC(C)C[N-]C(=O)C(N)c1ccccc1", "deprotonation_enthalpy_ev": 15.345}
{"substituent": "nitro", "molecule": "NC(C(=O)NC[N+](=O)[O-])c1ccccc1", "product": "NC(C(=O)[N-]C[N+](=O)[O-])c1ccccc1", "deprotonation_enthalpy_ev": 14.715}
{"substituent": "chloro", "molecule": "NC(C(=O)NCCl)c1ccccc1", "product": "NC(C(=O)[N-]CCl)c1ccccc1", "deprotonation_enthalpy_ev": 14.878}
{"substituent": "methyl", "molecule": "CCNC(=O)C(N)c1ccccc1", "product": "CC[N-]C(=O)C(N)c1ccccc1", "deprotonation_enthalpy_ev": 15.382}
{"substituent": "carboxy", "molecule": "NC(C(=O)NCC(=O)O)c1ccccc1", "product": "NC(C(=O)[N-]CC(=O)O)c1ccccc1", "deprotonation_enthalpy_ev": 14.512}
{"substituent": "methoxycarbonyl", "molecule": "COC(=O)CNC(=O)C(N)c1ccccc1", "product": "COC(=O)C[N-]C(=O)C(N)c1ccccc1", "deprotonation_enthalpy_ev": 15.186}

{"substituent": "formyl", "molecule": "O=CCC(O)CO", "product": "O=CCC([O-])CO", "deprotonation_enthalpy_ev": 15.464}
{"substituent": "acetamido", "molecule": "CC(=O)NCC(O)CO", "product": "CC(=O)NCC([O-])CO", "deprotonation_enthalpy_ev": 15.536}
{"substituent": "phenyl", "molecule": "OCC(O)Cc1ccccc1", "product": "[O-]C(CO)Cc1ccccc1", "deprotonation_enthalpy_ev": 15.536}
{"substituent": "hydroxy", "molecule": "OCC(O)CO", "product": "[O-]C(CO)CO", "deprotonation_enthalpy_ev": 15.642}
{"substituent": "acetoxy", "molecule": "CC(=O)OCC(O)CO", "product": "CC(=O)OCC([O-])CO", "deprotonation_enthalpy_ev": 15.572}
{"substituent": "vinyl", "molecule": "C=CCC(O)CO", "product": "C=CCC([O-])CO", "deprotonation_enthalpy_ev": 15.696}
{"substituent": "methylthio", "molecule": "CSCC(O)CO", "product": "CSCC([O-])CO", "deprotonation_enthalpy_ev": 15.522}
{"substituent": "acetyl", "molecule": "CC(=O)CC(O)CO", "product": "CC(=O)CC([O-])CO", "deprotonation_enthalpy_ev": 15.412}